Enthalpies of homolysis of CNC(=O)CC(=O)O (calculated, isolated molecules, 298.15 K, from a machine-learned potential, ±1.9 kJ/mol):

bond	radicals formed	enthalpy of homolysis (kJ/mol)
O-H	CNC(=O)CC([O])=O + [H]	466
C-O	CNC(=O)C[C]=O + [OH]	461
N-H	C[N]C(=O)CC(=O)O + [H]	455
C-N	C[NH] + O=[C]CC(=O)O	419
C-N	[CH3] + [NH]C(=O)CC(=O)O	408
C-H	[CH2]NC(=O)CC(=O)O + [H]	396
C-H	CNC(=O)[CH]C(=O)O + [H]	388
C-C	[CH2]C(=O)NC + O=[C]O	376
C-C	CN[C]=O + [CH2]C(=O)O	353